**Tautomers (calculated, gas phase, 298.15 K, ±0.3 kcal/mol)**

tautomer A,tautomer B,ΔH (A to B) (kcal/mol),ΔG (A to B) (kcal/mol)
SC1=CC(Cl)C1,S=C1CC(Cl)C1,-3.5,-2.9